Conformers, calculated (isolated molecules, atoms numbered as in the SMILES, hydrogens last, ±0.4 kJ/mol):

O=C(Oc1ccnnc1)c1ccc(N[C@@H]2CC[C@@H]2B(O)O)cc1

| conformer | shape | relative energy (kJ/mol) |
| --- | --- | --- |
| 1 | O1-C2-O3-C4 3°; C2-O3-C4-C5 41°; O1-C2-C10-C11 0°; C12-C13-N14-C15 10°; C13-N14-C15-C16 172° | 0.0 |
| 2 | O1-C2-O3-C4 -2°; C2-O3-C4-C5 -38°; O1-C2-C10-C11 -180°; C12-C13-N14-C15 18°; C13-N14-C15-C16 169° | 14.2 |
| 3 | O1-C2-O3-C4 1°; C2-O3-C4-C5 40°; O1-C2-C10-C11 1°; C12-C13-N14-C15 20°; C13-N14-C15-C16 168° | 14.7 |
| 4 | O1-C2-O3-C4 -3°; C2-O3-C4-C5 131°; O1-C2-C10-C11 0°; C12-C13-N14-C15 19°; C13-N14-C15-C16 170° | 16.8 |
| 5 | O1-C2-O3-C4 4°; C2-O3-C4-C5 41°; O1-C2-C10-C11 -177°; C12-C13-N14-C15 13°; C13-N14-C15-C16 -80°; hydrogen bond N14-H···O21 2.10 Å | 19.3 |

Fc1ccc(C[C@@H](Cl)OC(F)(F)F)cc1

| conformer | shape | relative energy (kJ/mol) |
| --- | --- | --- |
| 1 | C4-C5-C6-C7 90°; C5-C6-C7-Cl8 174°; C6-C7-O9-C10 143°; C7-O9-C10-F11 179° | 0.0 |
| 2 | C4-C5-C6-C7 77°; C5-C6-C7-Cl8 64°; C6-C7-O9-C10 144°; C7-O9-C10-F11 177° | 2.4 |
| 3 | C4-C5-C6-C7 96°; C5-C6-C7-Cl8 -62°; C6-C7-O9-C10 144°; C7-O9-C10-F11 58° | 4.3 |
| 4 | C4-C5-C6-C7 82°; C5-C6-C7-Cl8 67°; C6-C7-O9-C10 -43°; C7-O9-C10-F11 -165° | 13.1 |